## Enthalpies of homolysis (calculated, isolated molecules, 298.15 K, from a machine-learned potential, ±0.6 kcal/mol)

### C[Si](C)(C)C=C=Cc1ccc(F)cc1

{"bond": "C-F", "radicals_formed": "C[Si](C)(C)C=C=Cc1cc[c]cc1 + fluorine atom, [F]", "enthalpy_of_homolysis_kcal_per_mol": 126.6}
{"bond": "C-H", "radicals_formed": "C[Si](C)(C)C=C=Cc1c[c]c(F)cc1 + hydrogen atom, [H]", "enthalpy_of_homolysis_kcal_per_mol": 114.8}
{"bond": "C-H", "radicals_formed": "C[Si](C)(C)C=C=Cc1[c]cc(F)cc1 + hydrogen atom, [H]", "enthalpy_of_homolysis_kcal_per_mol": 113.5}
{"bond": "C-H", "radicals_formed": "[CH2][Si](C)(C)C=C=Cc1ccc(F)cc1 + hydrogen atom, [H]", "enthalpy_of_homolysis_kcal_per_mol": 101.3}
{"bond": "C-C", "radicals_formed": "[CH]=C=C[Si](C)(C)C + Fc1cc[c]cc1", "enthalpy_of_homolysis_kcal_per_mol": 97.5}
{"bond": "C-Si", "radicals_formed": "methyl radical, [CH3] + C[Si](C)C=C=Cc1ccc(F)cc1", "enthalpy_of_homolysis_kcal_per_mol": 91.4}
{"bond": "C-H", "radicals_formed": "C[Si](C)(C)C=C=[C]c1ccc(F)cc1 + hydrogen atom, [H]", "enthalpy_of_homolysis_kcal_per_mol": 87.0}
{"bond": "C-Si", "radicals_formed": "C[Si](C)C + [CH]=C=Cc1ccc(F)cc1", "enthalpy_of_homolysis_kcal_per_mol": 78.9}
{"bond": "C-H", "radicals_formed": "C[Si](C)(C)[C]=C=Cc1ccc(F)cc1 + hydrogen atom, [H]", "enthalpy_of_homolysis_kcal_per_mol": 77.2}

### Cc1ccc(C=C=CCF)cc1

{"bond": "C-H", "radicals_formed": "Cc1c[c]c(C=C=CCF)cc1 + hydrogen atom, [H]", "enthalpy_of_homolysis_kcal_per_mol": 113.1}
{"bond": "C-H", "radicals_formed": "Cc1[c]cc(C=C=CCF)cc1 + hydrogen atom, [H]", "enthalpy_of_homolysis_kcal_per_mol": 112.5}
{"bond": "C-C", "radicals_formed": "methyl radical, [CH3] + FCC=C=Cc1cc[c]cc1", "enthalpy_of_homolysis_kcal_per_mol": 103.6}
{"bond": "C-F", "radicals_formed": "[CH2]C=C=Cc1ccc(C)cc1 + fluorine atom, [F]", "enthalpy_of_homolysis_kcal_per_mol": 99.2}
{"bond": "C-C", "radicals_formed": "Cc1cc[c]cc1 + [CH]=C=CCF", "enthalpy_of_homolysis_kcal_per_mol": 96.3}
{"bond": "C-H", "radicals_formed": "[CH2]c1ccc(C=C=CCF)cc1 + hydrogen atom, [H]", "enthalpy_of_homolysis_kcal_per_mol": 88.3}
{"bond": "C-H", "radicals_formed": "Cc1ccc(C=C=C[CH]F)cc1 + hydrogen atom, [H]", "enthalpy_of_homolysis_kcal_per_mol": 87.9}
{"bond": "C-H", "radicals_formed": "Cc1ccc([C]=C=CCF)cc1 + hydrogen atom, [H]", "enthalpy_of_homolysis_kcal_per_mol": 86.1}
{"bond": "C-H", "radicals_formed": "Cc1ccc(C=C=[C]CF)cc1 + hydrogen atom, [H]", "enthalpy_of_homolysis_kcal_per_mol": 84.3}
{"bond": "C-C", "radicals_formed": "[CH]=C=Cc1ccc(C)cc1 + [CH2]F", "enthalpy_of_homolysis_kcal_per_mol": 74.4}

### Cc1ccc(C=C=Cc2ccco2)cc1

{"bond": "C-H", "radicals_formed": "Cc1ccc(C=C=Cc2[c]cco2)cc1 + hydrogen atom, [H]", "enthalpy_of_homolysis_kcal_per_mol": 120.0}
{"bond": "C-H", "radicals_formed": "Cc1ccc(C=C=Cc2cc[c]o2)cc1 + hydrogen atom, [H]", "enthalpy_of_homolysis_kcal_per_mol": 119.8}
{"bond": "C-H", "radicals_formed": "Cc1ccc(C=C=Cc2c[c]co2)cc1 + hydrogen atom, [H]", "enthalpy_of_homolysis_kcal_per_mol": 119.8}
{"bond": "C-H", "radicals_formed": "Cc1c[c]c(C=C=Cc2ccco2)cc1 + hydrogen atom, [H]", "enthalpy_of_homolysis_kcal_per_mol": 112.9}
{"bond": "C-H", "radicals_formed": "Cc1[c]cc(C=C=Cc2ccco2)cc1 + hydrogen atom, [H]", "enthalpy_of_homolysis_kcal_per_mol": 112.2}
{"bond": "C-C", "radicals_formed": "methyl radical, [CH3] + C(=Cc1cc[c]cc1)=Cc1ccco1", "enthalpy_of_homolysis_kcal_per_mol": 103.4}
{"bond": "C-C", "radicals_formed": "[CH]=C=Cc1ccc(C)cc1 + [c]1ccco1", "enthalpy_of_homolysis_kcal_per_mol": 97.6}
{"bond": "C-H", "radicals_formed": "[CH2]c1ccc(C=C=Cc2ccco2)cc1 + hydrogen atom, [H]", "enthalpy_of_homolysis_kcal_per_mol": 88.1}
{"bond": "C-C", "radicals_formed": "Cc1cc[c]cc1 + [CH]=C=Cc1ccco1", "enthalpy_of_homolysis_kcal_per_mol": 87.6}
{"bond": "C-H", "radicals_formed": "Cc1ccc(C=C=[C]c2ccco2)cc1 + hydrogen atom, [H]", "enthalpy_of_homolysis_kcal_per_mol": 80.9}
{"bond": "C-H", "radicals_formed": "Cc1ccc([C]=C=Cc2ccco2)cc1 + hydrogen atom, [H]", "enthalpy_of_homolysis_kcal_per_mol": 78.6}

### ClCC=C=CC1CO1

{"bond": "C-H", "radicals_formed": "ClCC=C=CC1[CH]O1 + hydrogen atom, [H]", "enthalpy_of_homolysis_kcal_per_mol": 103.7}
{"bond": "C-H", "radicals_formed": "ClCC=C=C[C]1CO1 + hydrogen atom, [H]", "enthalpy_of_homolysis_kcal_per_mol": 96.7}
{"bond": "C-H", "radicals_formed": "ClCC=C=[C]C1CO1 + hydrogen atom, [H]", "enthalpy_of_homolysis_kcal_per_mol": 89.9}
{"bond": "C-H", "radicals_formed": "ClC[C]=C=CC1CO1 + hydrogen atom, [H]", "enthalpy_of_homolysis_kcal_per_mol": 89.2}
{"bond": "C-H", "radicals_formed": "Cl[CH]C=C=CC1CO1 + hydrogen atom, [H]", "enthalpy_of_homolysis_kcal_per_mol": 86.6}
{"bond": "C-C", "radicals_formed": "[CH]=C=CCCl + [CH]1CO1", "enthalpy_of_homolysis_kcal_per_mol": 85.9}
{"bond": "C-C", "radicals_formed": "[CH2]Cl + [CH]=C=CC1CO1", "enthalpy_of_homolysis_kcal_per_mol": 76.4}
{"bond": "C-Cl", "radicals_formed": "chlorine atom, [Cl] + [CH2]C=C=CC1CO1", "enthalpy_of_homolysis_kcal_per_mol": 71.0}

### Clc1ccc(C=C=Cc2ccco2)cc1

{"bond": "C-H", "radicals_formed": "Clc1ccc(C=C=Cc2[c]cco2)cc1 + hydrogen atom, [H]", "enthalpy_of_homolysis_kcal_per_mol": 120.1}
{"bond": "C-H", "radicals_formed": "Clc1ccc(C=C=Cc2cc[c]o2)cc1 + hydrogen atom, [H]", "enthalpy_of_homolysis_kcal_per_mol": 120.0}
{"bond": "C-H", "radicals_formed": "Clc1ccc(C=C=Cc2c[c]co2)cc1 + hydrogen atom, [H]", "enthalpy_of_homolysis_kcal_per_mol": 119.9}
{"bond": "C-H", "radicals_formed": "Clc1[c]cc(C=C=Cc2ccco2)cc1 + hydrogen atom, [H]", "enthalpy_of_homolysis_kcal_per_mol": 114.3}
{"bond": "C-H", "radicals_formed": "Clc1c[c]c(C=C=Cc2ccco2)cc1 + hydrogen atom, [H]", "enthalpy_of_homolysis_kcal_per_mol": 113.5}
{"bond": "C-C", "radicals_formed": "[CH]=C=Cc1ccc(Cl)cc1 + [c]1ccco1", "enthalpy_of_homolysis_kcal_per_mol": 97.8}
{"bond": "C-Cl", "radicals_formed": "chlorine atom, [Cl] + C(=Cc1cc[c]cc1)=Cc1ccco1", "enthalpy_of_homolysis_kcal_per_mol": 97.2}
{"bond": "C-C", "radicals_formed": "Clc1cc[c]cc1 + [CH]=C=Cc1ccco1", "enthalpy_of_homolysis_kcal_per_mol": 88.1}
{"bond": "C-H", "radicals_formed": "Clc1ccc(C=C=[C]c2ccco2)cc1 + hydrogen atom, [H]", "enthalpy_of_homolysis_kcal_per_mol": 81.0}
{"bond": "C-H", "radicals_formed": "Clc1ccc([C]=C=Cc2ccco2)cc1 + hydrogen atom, [H]", "enthalpy_of_homolysis_kcal_per_mol": 79.0}

### FC(F)(F)C=C=CCCl

{"bond": "C-F", "radicals_formed": "fluorine atom, [F] + F[C](F)C=C=CCCl", "enthalpy_of_homolysis_kcal_per_mol": 118.8}
{"bond": "C-H", "radicals_formed": "FC(F)(F)[C]=C=CCCl + hydrogen atom, [H]", "enthalpy_of_homolysis_kcal_per_mol": 95.1}
{"bond": "C-H", "radicals_formed": "FC(F)(F)C=C=[C]CCl + hydrogen atom, [H]", "enthalpy_of_homolysis_kcal_per_mol": 91.4}
{"bond": "C-H", "radicals_formed": "FC(F)(F)C=C=C[CH]Cl + hydrogen atom, [H]", "enthalpy_of_homolysis_kcal_per_mol": 86.7}
{"bond": "C-C", "radicals_formed": "F[C](F)F + [CH]=C=CCCl", "enthalpy_of_homolysis_kcal_per_mol": 86.3}
{"bond": "C-C", "radicals_formed": "[CH]=C=CC(F)(F)F + [CH2]Cl", "enthalpy_of_homolysis_kcal_per_mol": 78.5}
{"bond": "C-Cl", "radicals_formed": "[CH2]C=C=CC(F)(F)F + chlorine atom, [Cl]", "enthalpy_of_homolysis_kcal_per_mol": 70.5}

### FC(F)(F)C=C=Cc1ccc(C(F)(F)F)cc1

{"bond": "C-F", "radicals_formed": "fluorine atom, [F] + F[C](F)C=C=Cc1ccc(C(F)(F)F)cc1", "enthalpy_of_homolysis_kcal_per_mol": 119.0}
{"bond": "C-F", "radicals_formed": "F[C](F)c1ccc(C=C=CC(F)(F)F)cc1 + fluorine atom, [F]", "enthalpy_of_homolysis_kcal_per_mol": 117.4}
{"bond": "C-H", "radicals_formed": "FC(F)(F)C=C=Cc1c[c]c(C(F)(F)F)cc1 + hydrogen atom, [H]", "enthalpy_of_homolysis_kcal_per_mol": 114.3}
{"bond": "C-H", "radicals_formed": "FC(F)(F)C=C=Cc1[c]cc(C(F)(F)F)cc1 + hydrogen atom, [H]", "enthalpy_of_homolysis_kcal_per_mol": 113.8}
{"bond": "C-C", "radicals_formed": "FC(F)(F)C=C=Cc1cc[c]cc1 + F[C](F)F", "enthalpy_of_homolysis_kcal_per_mol": 110.5}
{"bond": "C-C", "radicals_formed": "[CH]=C=CC(F)(F)F + FC(F)(F)c1cc[c]cc1", "enthalpy_of_homolysis_kcal_per_mol": 97.0}
{"bond": "C-H", "radicals_formed": "FC(F)(F)[C]=C=Cc1ccc(C(F)(F)F)cc1 + hydrogen atom, [H]", "enthalpy_of_homolysis_kcal_per_mol": 89.0}
{"bond": "C-H", "radicals_formed": "FC(F)(F)C=C=[C]c1ccc(C(F)(F)F)cc1 + hydrogen atom, [H]", "enthalpy_of_homolysis_kcal_per_mol": 87.2}
{"bond": "C-C", "radicals_formed": "F[C](F)F + [CH]=C=Cc1ccc(C(F)(F)F)cc1", "enthalpy_of_homolysis_kcal_per_mol": 80.5}

### FC(F)(F)c1ccc(C=C=CCCl)cc1

{"bond": "C-F", "radicals_formed": "fluorine atom, [F] + F[C](F)c1ccc(C=C=CCCl)cc1", "enthalpy_of_homolysis_kcal_per_mol": 118.0}
{"bond": "C-H", "radicals_formed": "FC(F)(F)c1[c]cc(C=C=CCCl)cc1 + hydrogen atom, [H]", "enthalpy_of_homolysis_kcal_per_mol": 114.1}
{"bond": "C-H", "radicals_formed": "FC(F)(F)c1c[c]c(C=C=CCCl)cc1 + hydrogen atom, [H]", "enthalpy_of_homolysis_kcal_per_mol": 113.6}
{"bond": "C-C", "radicals_formed": "F[C](F)F + ClCC=C=Cc1cc[c]cc1", "enthalpy_of_homolysis_kcal_per_mol": 110.8}
{"bond": "C-C", "radicals_formed": "FC(F)(F)c1cc[c]cc1 + [CH]=C=CCCl", "enthalpy_of_homolysis_kcal_per_mol": 96.0}
{"bond": "C-H", "radicals_formed": "FC(F)(F)c1ccc(C=C=C[CH]Cl)cc1 + hydrogen atom, [H]", "enthalpy_of_homolysis_kcal_per_mol": 86.9}
{"bond": "C-H", "radicals_formed": "FC(F)(F)c1ccc([C]=C=CCCl)cc1 + hydrogen atom, [H]", "enthalpy_of_homolysis_kcal_per_mol": 86.6}
{"bond": "C-H", "radicals_formed": "FC(F)(F)c1ccc(C=C=[C]CCl)cc1 + hydrogen atom, [H]", "enthalpy_of_homolysis_kcal_per_mol": 84.6}
{"bond": "C-C", "radicals_formed": "[CH]=C=Cc1ccc(C(F)(F)F)cc1 + [CH2]Cl", "enthalpy_of_homolysis_kcal_per_mol": 71.7}
{"bond": "C-Cl", "radicals_formed": "[CH2]C=C=Cc1ccc(C(F)(F)F)cc1 + chlorine atom, [Cl]", "enthalpy_of_homolysis_kcal_per_mol": 71.2}